## Tautomers (calculated, gas phase, 298.15 K, machine-learned potential, ±1.5 kJ/mol)

{"tautomer_a": "CN(CCl)C(=O)CO", "tautomer_b": "CN(CCl)C(O)C=O", "delta_h_a_to_b_kj_per_mol": 70.1, "delta_g_a_to_b_kj_per_mol": 70.9, "b_at_equilibrium": "<1"}
{"tautomer_a": "CN(CCl)C(=O)CO", "tautomer_b": "CN(CCl)C(O)=CO", "delta_h_a_to_b_kj_per_mol": 87.7, "delta_g_a_to_b_kj_per_mol": 89.3, "b_at_equilibrium": "<1"}
{"tautomer_a": "CN(CF)C(=O)CCN", "tautomer_b": "CN(CF)C(O)=CCN", "delta_h_a_to_b_kj_per_mol": 79.3, "delta_g_a_to_b_kj_per_mol": 82.2, "b_at_equilibrium": "<1"}
{"tautomer_a": "CN(CF)C(=O)CCl", "tautomer_b": "CN(CF)C(O)=CCl", "delta_h_a_to_b_kj_per_mol": 77.5, "delta_g_a_to_b_kj_per_mol": 80.4, "b_at_equilibrium": "<1"}
{"tautomer_a": "CN(CF)C(=O)CF", "tautomer_b": "CN(CF)C(O)=CF", "delta_h_a_to_b_kj_per_mol": 88.3, "delta_g_a_to_b_kj_per_mol": 90.7, "b_at_equilibrium": "<1"}
{"tautomer_a": "CN(CF)C(=O)CN", "tautomer_b": "CN(CF)C(O)C=N", "delta_h_a_to_b_kj_per_mol": 79.4, "delta_g_a_to_b_kj_per_mol": 84.9, "b_at_equilibrium": "<1"}
{"tautomer_a": "CN(CF)C(=O)CN", "tautomer_b": "CN(CF)C(O)=CN", "delta_h_a_to_b_kj_per_mol": 85.0, "delta_g_a_to_b_kj_per_mol": 88.8, "b_at_equilibrium": "<1"}
{"tautomer_a": "CN(CF)C(=O)CS", "tautomer_b": "CN(CF)C(O)C=S", "delta_h_a_to_b_kj_per_mol": 113.9, "delta_g_a_to_b_kj_per_mol": 117.8, "b_at_equilibrium": "<1"}
{"tautomer_a": "CN(CF)C(=O)CS", "tautomer_b": "CN(CF)C(O)=CS", "delta_h_a_to_b_kj_per_mol": 65.5, "delta_g_a_to_b_kj_per_mol": 70.3, "b_at_equilibrium": "<1"}